## Calculated geometry (gas phase, Å, at the energy minimum)

30
C10H19N
H -1.431 4.915 -0.579
C -0.061 -2.688 0.239
H 2.075 4.237 -0.560
N 0.116 3.540 -0.659
H -0.107 -4.260 1.736
H 2.013 -2.252 0.713
H 1.104 4.639 0.868
H 1.728 -3.876 0.084
H 1.557 2.054 -0.631
C 1.082 4.529 -0.224
H 1.280 -0.296 -0.317
C 1.436 -2.829 -0.010
H 0.839 5.494 -0.665
H -1.361 1.311 -0.029
H -1.461 -3.130 1.841
H -0.558 -4.578 -0.707
C -1.252 3.870 -0.335
H 0.139 -2.638 2.401
C -0.530 -1.260 0.140
C -0.826 -3.524 -0.792
C 0.496 2.223 -0.483
H -1.476 3.712 0.729
C 0.216 -0.180 -0.135
C -0.392 -3.210 1.641
H -1.930 3.257 -0.925
C -0.302 1.172 -0.203
H -0.599 -3.189 -1.804
H -1.594 -1.117 0.316
H -1.903 -3.434 -0.640
H 1.704 -2.492 -1.011
SMILES: CN(C)/C=C/C=C/C(C)(C)C

30
C10H19N
H 0.108 3.105 -0.290
H -3.038 0.853 1.246
H -0.214 -3.082 -0.779
H 0.800 -2.739 0.635
C 1.567 -1.032 -1.272
H 0.024 -0.755 0.134
H -1.945 0.008 0.147
H -1.285 1.011 3.031
H 1.115 -4.177 -0.341
H 2.550 -4.042 -2.181
H 0.282 1.754 2.688
H 1.297 -3.191 -3.105
H -0.099 0.168 2.031
C 2.139 -3.061 -2.414
H -2.732 1.492 -0.374
C 0.807 -3.134 -0.379
C -0.057 2.066 -0.028
H 2.233 -0.547 -1.977
C 0.707 -0.280 -0.553
C 0.702 1.165 -0.678
C -1.673 3.185 1.464
H -2.120 3.707 0.617
H -0.884 3.815 1.875
C -2.274 0.991 0.479
H 2.907 -2.475 -2.914
C -0.517 1.145 2.267
C -1.115 1.828 1.032
H -2.440 3.057 2.229
N 1.748 -2.396 -1.188
H 1.409 1.560 -1.401
SMILES: CN(C)/C=C/C=C\C(C)(C)C

30
C10H19N
H -1.882 -1.649 0.343
C -3.400 -0.418 3.049
C -1.230 1.197 0.577
H 3.350 0.773 0.091
C -2.052 -1.600 1.416
C 1.824 0.503 -2.993
H 4.092 0.496 -1.492
H -2.661 -2.454 1.704
H 0.917 0.042 -3.385
C -2.281 0.840 1.349
H -4.038 -1.297 3.127
C 3.231 0.929 -0.981
H 2.684 0.063 -3.503
C 1.931 0.289 -1.480
C 0.771 0.981 -0.816
N -2.771 -0.392 1.743
H 2.817 -1.663 -1.688
H -2.907 1.648 1.708
H -1.179 2.262 0.378
C -0.161 0.421 -0.030
C 1.964 -1.206 -1.186
H 1.059 -1.699 -1.545
H 1.795 1.566 -3.234
H -4.018 0.468 3.172
H -0.096 -0.637 0.172
H 3.231 2.004 -1.168
H 0.705 2.050 -1.009
H 2.060 -1.398 -0.117
H -2.668 -0.446 3.866
H -1.087 -1.674 1.933
SMILES: CN(C)/C=C\C=C\C(C)(C)C